Conformers, computed (isolated molecules, atoms numbered as in the SMILES, hydrogens last, from a machine-learned potential, ±0.4 kJ/mol)

COc1ccc([C@@H]2CC[C@H](Br)C2)cc1

conformer: shape, relative energy (kJ/mol)
1: C1-O2-C3-C4 -1°; C5-C6-C7-C8 -115°, 0.00
2: C1-O2-C3-C4 -1°; C5-C6-C7-C8 65°, 0.33
3: C1-O2-C3-C4 -180°; C5-C6-C7-C8 56°, 3.05
4: C1-O2-C3-C4 -1°; C5-C6-C7-C8 56°, 3.67
5: C1-O2-C3-C4 179°; C5-C6-C7-C8 113°, 7.10

COc1ccc([C@@H]2CC[C@@H](C(C)=O)C2)cc1

1: C1-O2-C3-C4 -179°; C5-C6-C7-C8 59°; C9-C10-C11-C12 -156°, 0.00
2: C1-O2-C3-C4 -180°; C5-C6-C7-C8 58°; C9-C10-C11-C12 -158°, 0.01
3: C1-O2-C3-C4 179°; C5-C6-C7-C8 56°; C9-C10-C11-C12 -76°, 0.30
4: C1-O2-C3-C4 -1°; C5-C6-C7-C8 10°; C9-C10-C11-C12 -158°, 2.73